## Bond strengths, calculated (gas phase, 298.15 K, machine-learned potential, ±2 kJ/mol)

### Sc1cc2ccc(Cl)cc2o1

bond: radicals formed | bond dissociation enthalpy (kJ/mol)
C-S: sulfanyl radical, [SH] + Clc1ccc2c[c]oc2c1 | 396.6
C-Cl: Sc1cc2cc[c]cc2o1 + chlorine atom, [Cl] | 404.5
S-H: [S]c1cc2ccc(Cl)cc2o1 + hydrogen atom, [H] | 307.4
C-H: Sc1[c]c2ccc(Cl)cc2o1 + hydrogen atom, [H] | 509.9
C-H: Sc1cc2[c]cc(Cl)cc2o1 + hydrogen atom, [H] | 476.2
C-H: Sc1cc2c[c]c(Cl)cc2o1 + hydrogen atom, [H] | 481.0
C-H: Sc1cc2ccc(Cl)[c]c2o1 + hydrogen atom, [H] | 489.4

### CC(C=O)c1ccc(C(F)(F)F)cc1

C-C: methyl radical, [CH3] + O=C[CH]c1ccc(C(F)(F)F)cc1 | 304.9
C-C: C[CH]c1ccc(C(F)(F)F)cc1 + formyl radical, [CH]=O | 292.1
C-C: C[CH]C=O + FC(F)(F)c1cc[c]cc1 | 384.7
C-C: CC(C=O)c1cc[c]cc1 + F[C](F)F | 462.4
C-F: CC(C=O)c1ccc([C](F)F)cc1 + fluorine atom, [F] | 498.1
C-H: [CH2]C(C=O)c1ccc(C(F)(F)F)cc1 + hydrogen atom, [H] | 427.4
C-H: C[C](C=O)c1ccc(C(F)(F)F)cc1 + hydrogen atom, [H] | 342.1
C-H: CC([C]=O)c1ccc(C(F)(F)F)cc1 + hydrogen atom, [H] | 376.9
C-H: CC(C=O)c1[c]cc(C(F)(F)F)cc1 + hydrogen atom, [H] | 474.1
C-H: CC(C=O)c1c[c]c(C(F)(F)F)cc1 + hydrogen atom, [H] | 477.7

### CN=CCc1cccs1

C-N: methyl radical, [CH3] + [N]=CCc1cccs1 | 313.5
C-C: [CH]=NC + [CH2]c1cccs1 | 313.4
C-C: [CH2]C=NC + [c]1cccs1 | 403.5
C-H: [CH2]N=CCc1cccs1 + hydrogen atom, [H] | 372.9
C-H: CN=[C]Cc1cccs1 + hydrogen atom, [H] | 409.7
C-H: CN=C[CH]c1cccs1 + hydrogen atom, [H] | 328.3
C-H: CN=CCc1[c]ccs1 + hydrogen atom, [H] | 482.6
C-H: CN=CCc1c[c]cs1 + hydrogen atom, [H] | 482.6
C-H: CN=CCc1cc[c]s1 + hydrogen atom, [H] | 491.7

### CSc1ccc(CO)cn1

C-S: methyl radical, [CH3] + OCc1ccc([S])nc1 | 309.2
C-S: C[S] + OCc1cc[c]nc1 | 354.2
C-C: CSc1cc[c]cn1 + [CH2]O | 420.9
C-O: [CH2]c1ccc(SC)nc1 + hydroxyl radical, [OH] | 338.1
C-H: [CH2]Sc1ccc(CO)cn1 + hydrogen atom, [H] | 396.0
C-H: CSc1[c]cc(CO)cn1 + hydrogen atom, [H] | 474.5
C-H: CSc1c[c]c(CO)cn1 + hydrogen atom, [H] | 471.7
C-H: CSc1ccc([CH]O)cn1 + hydrogen atom, [H] | 347.7
O-H: CSc1ccc(C[O])cn1 + hydrogen atom, [H] | 441.9
C-H: CSc1ccc(CO)[c]n1 + hydrogen atom, [H] | 450.1

### COC(=O)C(C)CCCO

C-O: methyl radical, [CH3] + CC(CCCO)C([O])=O | 372.1
C-O: methoxy radical, C[O] + CC([C]=O)CCCO | 426.4
C-C: CO[C]=O + C[CH]CCCO | 395.5
C-C: COC(=O)[CH]CCCO + methyl radical, [CH3] | 342.2
C-C: C[CH]C(=O)OC + [CH2]CCO | 353.0
C-C: [CH2]C(C)C(=O)OC + [CH2]CO | 385.9
C-C: [CH2]CC(C)C(=O)OC + [CH2]O | 371.2
C-O: [CH2]CCC(C)C(=O)OC + hydroxyl radical, [OH] | 402.7
C-H: [CH2]OC(=O)C(C)CCCO + hydrogen atom, [H] | 424.9
C-H: COC(=O)[C](C)CCCO + hydrogen atom, [H] | 387.7
C-H: [CH2]C(CCCO)C(=O)OC + hydrogen atom, [H] | 427.7
C-H: COC(=O)C(C)[CH]CCO + hydrogen atom, [H] | 415.5
C-H: COC(=O)C(C)C[CH]CO + hydrogen atom, [H] | 414.5
C-H: COC(=O)C(C)CC[CH]O + hydrogen atom, [H] | 393.4
O-H: COC(=O)C(C)CCC[O] + hydrogen atom, [H] | 451.6

### ONc1ccncn1

N-O: hydroxyl radical, [OH] + [NH]c1ccncn1 | 242.3
C-N: [NH]O + [c]1ccncn1 | 360.3
O-H: [O]Nc1ccncn1 + hydrogen atom, [H] | 309.0
N-H: O[N]c1ccncn1 + hydrogen atom, [H] | 327.9
C-H: ONc1[c]cncn1 + hydrogen atom, [H] | 482.4
C-H: ONc1c[c]ncn1 + hydrogen atom, [H] | 449.2
C-H: ONc1ccn[c]n1 + hydrogen atom, [H] | 455.0

### O=C(Nc1cccs1)N(c1ncc(S)c2c(Br)n[nH]c12)C(F)F

C-N: O=[C]N(c1ncc(S)c2c(Br)n[nH]c12)C(F)F + [NH]c1cccs1 | 325.1
C-N: [NH]C(=O)N(c1ncc(S)c2c(Br)n[nH]c12)C(F)F + [c]1cccs1 | 468.9
C-N: O=[C]Nc1cccs1 + FC(F)[N]c1ncc(S)c2c(Br)n[nH]c12 | 323.3
C-N: O=C([N]C(F)F)Nc1cccs1 + Sc1cn[c]c2[nH]nc(Br)c12 | 416.1
C-S: O=C(Nc1cccs1)N(c1nc[c]c2c(Br)n[nH]c12)C(F)F + sulfanyl radical, [SH] | 377.7
C-Br: O=C(Nc1cccs1)N(c1ncc(S)c2[c]n[nH]c12)C(F)F + bromine atom, [Br] | 351.8
C-N: O=C([N]c1ncc(S)c2c(Br)n[nH]c12)Nc1cccs1 + F[CH]F | 322.7
C-F: O=C(Nc1cccs1)N([CH]F)c1ncc(S)c2c(Br)n[nH]c12 + fluorine atom, [F] | 496.9
N-H: O=C([N]c1cccs1)N(c1ncc(S)c2c(Br)n[nH]c12)C(F)F + hydrogen atom, [H] | 357.4
C-H: O=C(Nc1[c]ccs1)N(c1ncc(S)c2c(Br)n[nH]c12)C(F)F + hydrogen atom, [H] | 486.7
C-H: O=C(Nc1c[c]cs1)N(c1ncc(S)c2c(Br)n[nH]c12)C(F)F + hydrogen atom, [H] | 483.1
C-H: O=C(Nc1cc[c]s1)N(c1ncc(S)c2c(Br)n[nH]c12)C(F)F + hydrogen atom, [H] | 492.9
C-H: O=C(Nc1cccs1)N(c1n[c]c(S)c2c(Br)n[nH]c12)C(F)F + hydrogen atom, [H] | 462.2
S-H: O=C(Nc1cccs1)N(c1ncc([S])c2c(Br)n[nH]c12)C(F)F + hydrogen atom, [H] | 336.9
N-H: O=C(Nc1cccs1)N(c1ncc(S)c2c1[N]N=C2Br)C(F)F + hydrogen atom, [H] | 422.3
C-H: O=C(Nc1cccs1)N([C](F)F)c1ncc(S)c2c(Br)n[nH]c12 + hydrogen atom, [H] | 442.1

### CCC1CCCC(C(F)(F)F)O1

C-C: methyl radical, [CH3] + [CH2]C1CCCC(C(F)(F)F)O1 | 381.3
C-C: ethyl radical, [CH2]C + FC(F)(F)C1CCC[CH]O1 | 371.6
C-C: CCC1CCC[CH]O1 + F[C](F)F | 403.1
C-F: CCC1CCCC([C](F)F)O1 + fluorine atom, [F] | 534.2
C-H: [CH2]CC1CCCC(C(F)(F)F)O1 + hydrogen atom, [H] | 425.4
C-H: C[CH]C1CCCC(C(F)(F)F)O1 + hydrogen atom, [H] | 418.6
C-H: CC[C]1CCCC(C(F)(F)F)O1 + hydrogen atom, [H] | 401.4
C-H: CCC1[CH]CCC(C(F)(F)F)O1 + hydrogen atom, [H] | 421.8
C-H: CCC1C[CH]CC(C(F)(F)F)O1 + hydrogen atom, [H] | 415.2
C-H: CCC1CC[CH]C(C(F)(F)F)O1 + hydrogen atom, [H] | 424.0
C-H: CCC1CCC[C](C(F)(F)F)O1 + hydrogen atom, [H] | 399.9